## Electron affinities of radicals (computed, isolated molecules, 298.15 K, ±0.6 kcal/mol)

radical	anion	electron affinity (kcal/mol)
[NH]Cc1cc(Cc2ccccc2)ccn1	[NH-]Cc1cc(Cc2ccccc2)ccn1	24.3
C=CCC1COC(=O)[C]1Cc1ccccc1	C=CCC1COC(=O)[C-]1Cc1ccccc1	44.6